# Reaction enthalpies from bond strengths (computed, gas phase, 298.15 K, bond dissociation enthalpies in kJ/mol, ±2 kJ/mol)

C#CCn1ccnn1 + chlorine, ClCl → hydrogen chloride, Cl + C#CCn1cc(Cl)nn1: ΔH -108.8 kJ/mol
  broken: H-C in C#CCn1ccnn1 500.1, Cl-Cl in chlorine, ClCl 242.0
  formed: H-Cl in hydrogen chloride, Cl 431.1, C-Cl in C#CCn1cc(Cl)nn1 419.8